## Calculated conformers of C#C[C@@H]1CC[C@H]2CCCCC[C@@]23CN(P(C)C)S[C@@H]3C1 (gas phase, atoms numbered as in the SMILES, hydrogens last, ±0.4 kJ/mol)

conformer: shape, relative energy (kJ/mol)
1: C13-N14-P15-C16 -172°, 0.0
2: C13-N14-P15-C16 42°, 7.8
3: C13-N14-P15-C16 87°, 10.5
4: C13-N14-P15-C16 86°, 10.6